Isomers, calculated (gas phase, 298.15 K, ±0.3 kcal/mol)

C12H24N2O2S

isomer: enthalpy above the lowest of these (kcal/mol)
CN[C@@]12C[C@H](CS(C)(=O)=O)CC[C@@H]1CCCN2: 6.2
CN[C@@]12C[C@@H](CS(C)(=O)=O)CC[C@@H]1CCCN2: 1.4
CN[C@@]12C[C@@H](CS(C)(=O)=O)CC[C@H]1CCCN2: 1.3
CN[C@@]12C[C@H](CS(C)(=O)=O)CC[C@H]1CCCN2: 0.0

C5H11NO

COC[C@@H]1CCN1: 49.4
CCO[C@@H]1C[C@H]1N: 44.0
NCCC[C@@H]1CO1: 41.3
CC(C)[C@@H]1N[C@@H]1O: 33.6
CO[C@@H]1CCNC1: 30.5
CN1CCOCC1: 29.4
C[C@@H](N)CCC=O: 16.4
CCOC(=N)CC: 14.0
CCC/C(O)=N\C: 13.6
CC(C)(N)CC=O: 13.1
N[C@@H]1CC[C@H](O)C1: 10.8
CCCC(=O)NC: 0.0

C12H16ClN5O

C[C@@](CCl)(C[C@H](NN)c1cnccn1)c1cnoc1: 1.3
C[C@@](CCl)(C[C@@H](NN)c1cnccn1)c1cnoc1: 0.0

C5H10ClN

ClCNCC1CC1: 17.6
NC[C@@H](Cl)C1CC1: 13.7
CC/C(CCl)=N\C: 7.4
C/N=C(\C)CCCl: 4.4
C=CCC[C@@H](N)Cl: 3.5
CCC/C(Cl)=N/C: 0.0